Calculated proton affinities (gas phase, 298.15 K, ±0.5 kcal/mol)

CCC(N)CCC(=O)O

ion formed: atom | proton affinity (kcal/mol)
- CCC([NH3+])CCC(=O)O: N | 232.0

N#CC1CC(O)OC1=O

- N#CC1CC(O)OC1=[OH+]: O | 188.0
- [NH+]#CC1CC(O)OC1=O: N | 186.2
- N#CC1CC([OH2+])OC1=O: O | 173.3
- N#CC1CC(O)[OH+]C1=O: O | 168.0

CN(CF)C(=O)CBr

- CN(CF)C(=[OH+])CBr: O | 205.6

N#Cc1ccc[nH]1

- [NH+]#Cc1ccc[nH]1: N | 195.7

COC1(C=O)CCCC1

- COC1(C=[OH+])CCCC1: O | 200.6
- C[OH+]C1(C=O)CCCC1: O | 200.5

CSCC(N)C#N

- CSCC([NH3+])C#N: N | 206.5
- C[SH+]CC(N)C#N: S | 196.9
- CSCC(N)C#[NH+]: N | 191.9